Computed bond dissociation enthalpies (gas phase, 298.15 K, from a machine-learned potential, ±2 kJ/mol)

Cc1ccnnc1Cc1ncncn1

bond	radicals formed	bond dissociation enthalpy (kJ/mol)
C-H	Cc1[c]cnnc1Cc1ncncn1 + [H]	466.7
C-H	Cc1c[c]nnc1Cc1ncncn1 + [H]	455.4
C-H	Cc1ccnnc1Cc1n[c]ncn1 + [H]	451.7
C-C	[CH3] + [c]1ccnnc1Cc1ncncn1	433.4
C-C	[CH2]c1nnccc1C + [c]1ncncn1	382.0
C-C	Cc1[c]nncc1 + [CH2]c1ncncn1	381.1
C-H	[CH2]c1ccnnc1Cc1ncncn1 + [H]	380.5
C-H	Cc1ccnnc1[CH]c1ncncn1 + [H]	373.8

O=[N+]([O-])c1ccc2cc(C(F)(F)F)oc2c1

bond	radicals formed	bond dissociation enthalpy (kJ/mol)
C-H	O=[N+]([O-])c1ccc2[c]c(C(F)(F)F)oc2c1 + [H]	509.6
C-H	O=[N+]([O-])c1[c]c2oc(C(F)(F)F)cc2cc1 + [H]	495.6
C-H	O=[N+]([O-])c1[c]cc2cc(C(F)(F)F)oc2c1 + [H]	485.9
C-F	O=[N+]([O-])c1ccc2cc([C](F)F)oc2c1 + [F]	484.8
C-H	O=[N+]([O-])c1c[c]c2cc(C(F)(F)F)oc2c1 + [H]	479.5
C-C	O=[N+]([O-])c1ccc2c[c]oc2c1 + F[C](F)F	476.0
C-N	O=[N+][O-] + FC(F)(F)c1cc2cc[c]cc2o1	304.5

N#CCC=C(CF)C1CC1

bond	radicals formed	bond dissociation enthalpy (kJ/mol)
C-H	N#CC[C]=C(CF)C1CC1 + [H]	465.1
C-C	N#CCC=[C]CF + [CH]1CC1	459.6
C-H	N#CCC=C(CF)C1[CH]C1 + [H]	456.7
C-C	[C]#N + [CH2]C=C(CF)C1CC1	439.8
C-F	[CH2]C(=CCC#N)C1CC1 + [F]	412.7
C-C	N#CCC=[C]C1CC1 + [CH2]F	409.3
C-H	N#CCC=C(CF)[C]1CC1 + [H]	397.4
C-C	[CH2]C#N + [CH]=C(CF)C1CC1	391.7
C-H	N#CCC=C([CH]F)C1CC1 + [H]	356.9
C-H	N#C[CH]C=C(CF)C1CC1 + [H]	339.6